## Computed conformers (isolated molecules, atoms numbered as in the SMILES, hydrogens last, ±0.1 kcal/mol)

### C=CCSCF

conformer: shape | energy above the lowest (kcal/mol)
- 1: C1-C2-C3-S4 111°; C2-C3-S4-C5 -66°; C3-S4-C5-F6 -70° | 0.00
- 2: C1-C2-C3-S4 -120°; C2-C3-S4-C5 -83°; C3-S4-C5-F6 73° | 1.97
- 3: C1-C2-C3-S4 114°; C2-C3-S4-C5 168°; C3-S4-C5-F6 72° | 1.99
- 4: C1-C2-C3-S4 117°; C2-C3-S4-C5 78°; C3-S4-C5-F6 71° | 2.26
- 5: C1-C2-C3-S4 -2°; C2-C3-S4-C5 175°; C3-S4-C5-F6 70° | 2.91

13
C=CCSCF conformer 1, 0.00 kcal/mol
C -0.395 -1.762 -0.505
C 0.016 -1.173 0.618
C 1.074 -0.125 0.651
S 0.401 1.513 1.077
C -0.612 1.780 -0.359
F 0.145 2.003 -1.499
H -1.178 -2.506 -0.496
H 0.051 -1.516 -1.460
H -0.449 -1.420 1.564
H 1.810 -0.322 1.430
H 1.594 -0.048 -0.302
H -1.241 0.913 -0.551
H -1.216 2.664 -0.168

13
C=CCSCF conformer 2, 1.97 kcal/mol
C 2.276 0.900 0.057
C 0.969 0.679 -0.069
C 0.203 -0.236 0.829
S -0.599 -1.608 -0.055
C -2.073 -0.791 -0.617
F -1.839 0.106 -1.650
H 2.856 0.415 0.831
H 2.799 1.568 -0.611
H 0.406 1.163 -0.858
H 0.864 -0.698 1.561
H -0.580 0.295 1.372
H -2.535 -0.232 0.195
H -2.747 -1.562 -0.984

13
C=CCSCF conformer 3, 1.99 kcal/mol
C -1.372 -1.972 -1.023
C -0.844 -1.385 0.049
C 0.213 -0.333 -0.027
S -0.469 1.238 0.584
C 1.042 2.163 0.732
F 1.573 2.512 -0.499
H -2.135 -2.730 -0.929
H -1.047 -1.708 -2.021
H -1.191 -1.653 1.040
H 0.556 -0.202 -1.050
H 1.063 -0.589 0.607
H 0.813 3.077 1.277
H 1.798 1.583 1.258

13
C=CCSCF conformer 4, 2.26 kcal/mol
C -2.330 0.687 -0.174
C -1.010 0.605 -0.013
C -0.326 -0.562 0.617
S 0.808 -1.426 -0.513
C 2.193 -0.313 -0.446
F 2.852 -0.364 0.772
H -2.787 1.548 -0.639
H -2.984 -0.109 0.156
H -0.381 1.419 -0.354
H 0.253 -0.275 1.494
H -1.054 -1.310 0.926
H 1.880 0.717 -0.599
H 2.887 -0.617 -1.226

### C=CCSCO

- 1: C1-C2-C3-S4 110°; C2-C3-S4-C5 -68°; C3-S4-C5-O6 -65°; S4-C5-O6-H14 -54° | 0.00
- 2: C1-C2-C3-S4 8°; C2-C3-S4-C5 76°; C3-S4-C5-O6 65°; S4-C5-O6-H14 55° | 1.79
- 3: C1-C2-C3-S4 113°; C2-C3-S4-C5 161°; C3-S4-C5-O6 -67°; S4-C5-O6-H14 -54° | 1.88
- 4: C1-C2-C3-S4 114°; C2-C3-S4-C5 170°; C3-S4-C5-O6 65°; S4-C5-O6-H14 53° | 2.07
- 5: C1-C2-C3-S4 116°; C2-C3-S4-C5 80°; C3-S4-C5-O6 -70°; S4-C5-O6-H14 -52° | 2.10

14
C=CCSCO conformer 1, 0.00 kcal/mol
C -1.020 1.489 0.947
C -0.308 0.477 1.442
C -0.343 -0.901 0.876
S 1.223 -1.328 0.053
C 1.113 -0.199 -1.344
O 0.055 -0.489 -2.228
H -0.956 2.481 1.368
H -1.689 1.341 0.108
H 0.370 0.642 2.271
H -1.152 -1.012 0.157
H -0.462 -1.653 1.655
H 2.088 -0.250 -1.833
H 0.942 0.812 -0.983
H 0.139 -1.409 -2.489

14
C=CCSCO conformer 2, 1.79 kcal/mol
C -1.334 0.279 -1.613
C -0.065 -0.120 -1.631
C 1.012 0.278 -0.664
S 0.484 1.234 0.773
C -0.248 -0.105 1.735
O 0.679 -1.076 2.157
H -1.698 0.960 -0.856
H -2.031 -0.065 -2.364
H 0.262 -0.803 -2.409
H 1.760 0.891 -1.170
H 1.532 -0.608 -0.297
H -0.984 -0.628 1.131
H -0.748 0.383 2.574
H 1.379 -0.622 2.635

14
C=CCSCO conformer 3, 1.88 kcal/mol
C 1.716 0.349 2.238
C 0.594 0.556 1.552
C 0.445 0.254 0.099
S -0.743 -1.105 -0.120
C -1.148 -0.838 -1.855
O -1.840 0.362 -2.106
H 2.598 -0.057 1.759
H 1.782 0.580 3.291
H -0.282 0.951 2.053
H 0.043 1.112 -0.439
H 1.402 -0.031 -0.337
H -1.721 -1.717 -2.158
H -0.235 -0.791 -2.444
H -2.612 0.375 -1.534

14
C=CCSCO conformer 4, 2.07 kcal/mol
C 2.182 0.954 1.422
C 1.303 -0.039 1.304
C 0.018 0.082 0.554
S 0.061 -1.023 -0.889
C -1.660 -0.887 -1.397
O -2.030 0.398 -1.838
H 1.999 1.920 0.969
H 3.101 0.827 1.975
H 1.510 -1.002 1.756
H -0.146 1.105 0.223
H -0.824 -0.229 1.174
H -2.311 -1.120 -0.558
H -1.794 -1.644 -2.173
H -1.408 0.659 -2.522

### C=CCSCOc1ccccc1

- 1: C1-C2-C3-S4 112°; C2-C3-S4-C5 -64°; C3-S4-C5-O6 -64°; S4-C5-O6-C7 -75°; C5-O6-C7-C8 180° | 0.00
- 2: C1-C2-C3-S4 109°; C2-C3-S4-C5 -62°; C3-S4-C5-O6 -65°; S4-C5-O6-C7 174°; C5-O6-C7-C8 6° | 0.79
- 3: C1-C2-C3-S4 -118°; C2-C3-S4-C5 -88°; C3-S4-C5-O6 62°; S4-C5-O6-C7 73°; C5-O6-C7-C8 -177° | 1.89
- 4: C1-C2-C3-S4 114°; C2-C3-S4-C5 162°; C3-S4-C5-O6 -64°; S4-C5-O6-C7 -74°; C5-O6-C7-C8 179° | 1.95